Enthalpies of isomers, computed (gas phase, 298.15 K)

C15H29NO3SSi (±1.3 kJ/mol)

isomer: ΔH relative to the lowest isomer listed (kJ/mol)
C[Si](C)(C)[C@@H]1CO[C@@H](O[C@@H]2CCC[C@@H]3NCO[C@@H]32)CSC1: 0
C[Si](C)(C)[C@@H]1CO[C@@H](O[C@H]2CCC[C@H]3NCO[C@@H]23)CSC1: 2
C[Si](C)(C)[C@@H]1CO[C@@H](O[C@@H]2CCC[C@@H]3NCO[C@H]32)CSC1: 4
C[Si](C)(C)[C@@H]1CO[C@@H](O[C@@H]2CCC[C@H]3NCO[C@@H]32)CSC1: 15

C8H14O (±0.8 kJ/mol)

CC/C=C/OCC1CC1: 0
CC/C=C\OCC1CC1: 5

C12H25N5SSi (±3 kJ/mol)

CS[C@H]1[C@H](N(C)c2nn[nH]n2)CCC[C@@H]1[Si](C)(C)C: 0
CC(C)(C)[C@@H]([N@@]1C[C@@H]1N)[Si](C)(C)CNc1csnn1: 117

C12H19N7O3SSi (±1.4 kJ/mol)

C[Si](C)(C)CN(CNC(=O)Nc1ncns1)c1oncc1/C=N\O: 0
C[Si](C)(C)CN(CNC(=O)Nc1ncns1)c1oncc1/C=N/O: 4

C10H11OP (±2 kJ/mol)

C#Cc1cccc(P(C)(C)=O)c1: 0
C#Cc1ccc(P(C)(C)=O)cc1: 0

C6H11NOS (±0.8 kJ/mol)

C[C@@]1(/C=N/O)CC[C@@H]1S: 0
C[C@@]1(/C=N/O)CC[C@H]1S: 2
C[C@@]1(/C=N\O)CC[C@H]1S: 5
C[C@@]1(/C=N\O)CC[C@@H]1S: 8

C3H3NO (±1 kJ/mol)

[C-]#[N+]CC=O: 0
N#C[C@@H]1CO1: 8
C#C/C=N\O: 174

C14H26OS (±3 kJ/mol)

CCO[C@@H]1CC[C@H](SC)C[C@@H]2CCCC[C@H]21: 0
CC(C)(C)[C@@H]1SCCCC[C@H]2CCOC[C@@H]21: 30